# Electron affinities of radicals (computed, gas phase, 298.15 K, from a machine-learned potential, ±2 kJ/mol)

radical: anion; electron affinity (kJ/mol)
- [NH]CCN(C=O)CN: [NH-]CCN(C=O)CN; 150
- [NH]CN(C=O)CCN: [NH-]CN(C=O)CCN; 167
- [NH]c1ccc(CP)cc1: [NH-]c1ccc(CP)cc1; 161
- [C]#CCS(=O)(=O)NCN: [C-]#CCS(=O)(=O)NCN; 382
- C#C[CH]S(=O)(=O)NCN: C#C[CH-]S(=O)(=O)NCN; 241
- C#CCS(=O)(=O)[N]CN: C#CCS(=O)(=O)[N-]CN; 317